## Calculated enthalpies of isomers (gas phase, 298.15 K)

### C20H27N (±0.3 kcal/mol)

{"isomer": "CC(C)(C)[C@@H]1CC[C@@H](Cc2ccc3cnccc3c2)CC1", "enthalpy_above_the_lowest_of_these_kcal_per_mol": 0.0}
{"isomer": "CC(C)(C)[C@@H]1CC[C@H](Cc2ccc3cnccc3c2)CC1", "enthalpy_above_the_lowest_of_these_kcal_per_mol": 4.2}

### C8H11BrO (±0.2 kcal/mol)

{"isomer": "OCC[C@@H]1C=C[C@H](Br)C=C1", "enthalpy_above_the_lowest_of_these_kcal_per_mol": 0.0}
{"isomer": "OCC[C@@H]1C=C[C@@H](Br)C=C1", "enthalpy_above_the_lowest_of_these_kcal_per_mol": 1.2}

### C9H13PS (±0.2 kcal/mol)

{"isomer": "C/C(=C\\c1cccs1)P(C)C", "enthalpy_above_the_lowest_of_these_kcal_per_mol": 0.0}
{"isomer": "C/C(=C/c1cccs1)P(C)C", "enthalpy_above_the_lowest_of_these_kcal_per_mol": 0.5}

### C10H18 (±0.2 kcal/mol)

{"isomer": "C=CC/C(C)=C/C(C)(C)C", "enthalpy_above_the_lowest_of_these_kcal_per_mol": 0.0}
{"isomer": "C=CC/C(C)=C\\C(C)(C)C", "enthalpy_above_the_lowest_of_these_kcal_per_mol": 0.0}

### C9H12N2O2 (±0.6 kcal/mol)

{"isomer": "CC(=O)NCOc1cccc(N)c1", "enthalpy_above_the_lowest_of_these_kcal_per_mol": 0.0}
{"isomer": "CN(C)c1ncccc1CC(=O)O", "enthalpy_above_the_lowest_of_these_kcal_per_mol": 2.3}
{"isomer": "NCc1cccc(OCC(N)=O)c1", "enthalpy_above_the_lowest_of_these_kcal_per_mol": 4.9}

### C8H12O3 (±0.5 kcal/mol)

{"isomer": "CC(C)/C(O)=C/C(=O)CC=O", "enthalpy_above_the_lowest_of_these_kcal_per_mol": 0.0}
{"isomer": "C=C/C(O)=C/C(=O)CCOC", "enthalpy_above_the_lowest_of_these_kcal_per_mol": 20.9}
{"isomer": "C=CCOC(=O)/C=C\\CCO", "enthalpy_above_the_lowest_of_these_kcal_per_mol": 21.0}
{"isomer": "C#CCCOC(=O)OCCC", "enthalpy_above_the_lowest_of_these_kcal_per_mol": 27.9}
{"isomer": "C=CCCOC(=O)C[C@H]1CO1", "enthalpy_above_the_lowest_of_these_kcal_per_mol": 32.8}
{"isomer": "CC#CCC(C=O)(OC)OC", "enthalpy_above_the_lowest_of_these_kcal_per_mol": 59.0}

### C4H7NO5 (±0.5 kcal/mol)

{"isomer": "NC(=O)[C@H](O)C(=O)OCO", "enthalpy_above_the_lowest_of_these_kcal_per_mol": 0.0}
{"isomer": "O=C(O)C[C@H](O)C[N+](=O)[O-]", "enthalpy_above_the_lowest_of_these_kcal_per_mol": 63.0}

### C21H28N2O (±0.3 kcal/mol)

{"isomer": "C=C[C@H]1CNC[C@H](N(C)C)C[C@@H]1[C@@H](O)c1ccc2ccccc2c1", "enthalpy_above_the_lowest_of_these_kcal_per_mol": 0.0}
{"isomer": "C=C[C@H]1CNC[C@H](N(C)C)C[C@H]1[C@@H](O)c1ccc2ccccc2c1", "enthalpy_above_the_lowest_of_these_kcal_per_mol": 1.0}
{"isomer": "C=C[C@H]1CNC[C@H](N(C)C)C[C@H]1[C@H](O)c1ccc2ccccc2c1", "enthalpy_above_the_lowest_of_these_kcal_per_mol": 1.3}
{"isomer": "C=C[C@H]1CNC[C@H](N(C)C)C[C@@H]1[C@H](O)c1ccc2ccccc2c1", "enthalpy_above_the_lowest_of_these_kcal_per_mol": 1.7}